## Electron affinities of radicals (computed, gas phase, 298.15 K, from a machine-learned potential, ±0.02 eV)

{"radical": "CSCC(C)[O]", "anion": "CSCC(C)[O-]", "electron_affinity_ev": 2.229}
{"radical": "CSCC(C)[S]", "anion": "CSCC(C)[S-]", "electron_affinity_ev": 2.309}
{"radical": "CSC[C](C)S(C)(=O)=O", "anion": "CSC[C-](C)S(C)(=O)=O", "electron_affinity_ev": 2.056}
{"radical": "[CH2]S(=O)(=O)C(C)CSC", "anion": "[CH2-]S(=O)(=O)C(C)CSC", "electron_affinity_ev": 2.436}